Relaxed molecules, calculated positions (nm). Atoms in no particular order

| atom | x (nm) | y (nm) | z (nm) |
| --- | --- | --- | --- |
| C1 | -0.0919 | -0.1936 | 0.0221 |
| H2 | 0.1404 | 0.1940 | -0.1420 |
| C3 | 0.0638 | 0.1232 | -0.1095 |
| C4 | 0.0313 | 0.1533 | 0.0360 |
| H5 | -0.0158 | -0.4042 | -0.0057 |
| C6 | -0.0002 | -0.3035 | 0.0284 |
| H7 | -0.1660 | 0.0675 | 0.0505 |
| H8 | -0.1825 | 0.0339 | -0.2028 |
| O9 | 0.0967 | -0.1236 | 0.1185 |
| O10 | -0.0863 | 0.0869 | 0.2352 |
| Si11 | -0.0798 | 0.1367 | -0.2293 |
| C12 | -0.0689 | 0.0550 | 0.0985 |
| O13 | 0.1483 | 0.1584 | 0.1171 |
| H14 | -0.1916 | -0.1933 | -0.0183 |
| H15 | 0.1914 | 0.0725 | 0.1110 |
| H16 | -0.0302 | 0.1195 | -0.3672 |
| C17 | -0.0290 | -0.0873 | 0.0780 |
| H18 | 0.0006 | 0.1142 | 0.2670 |
| H19 | 0.1073 | 0.0232 | -0.1181 |
| H20 | 0.2057 | -0.2997 | 0.1149 |
| H21 | -0.0121 | 0.2529 | 0.0449 |
| H22 | -0.1430 | 0.2697 | -0.2167 |
| C23 | 0.1117 | -0.2556 | 0.0877 |

Bonds of each atom but hydrogen, with their lengths:
C1: C6 0.1433, H14 0.1076, C17 0.1356
C3: H2 0.1093, C4 0.1521, Si11 0.1875, H19 0.1094
C4: C3 0.1521, C12 0.1537, O13 0.1425, H21 0.1090
C6: C1 0.1433, H5 0.1075, C23 0.1354
O9: C17 0.1370, C23 0.1364
O10: C12 0.1414, H18 0.0965
Si11: C3 0.1875, H8 0.1477, H16 0.1476, H22 0.1478
C12: C4 0.1537, H7 0.1090, O10 0.1414, C17 0.1492
O13: C4 0.1425, H15 0.0963
C17: C1 0.1356, O9 0.1370, C12 0.1492
C23: C6 0.1354, O9 0.1364, H20 0.1073

Aromatic bonds: C1:C6, C1:C17, C6:C23, O9:C17, O9:C23

SMILES: O[C@@H](C[SiH3])[C@H](O)c1ccco1

Atoms in the order of the SMILES: O13, C4, C3, Si11, C12, O10, C17, C1, C6, C23, O9

---

| atom | x (nm) | y (nm) | z (nm) |
| --- | --- | --- | --- |
| C1 | -0.1112 | -0.0415 | 0.0027 |
| H2 | 0.0865 | -0.1049 | -0.0632 |
| C3 | 0.0380 | -0.0151 | -0.0244 |
| H4 | 0.2615 | -0.1097 | 0.0991 |
| O5 | -0.0720 | 0.0425 | -0.2119 |
| C6 | -0.1771 | 0.0259 | -0.1176 |
| H7 | 0.2728 | 0.0219 | 0.2283 |
| H8 | -0.2525 | -0.0350 | -0.1670 |
| C9 | 0.2217 | -0.0190 | 0.1424 |
| H10 | 0.0746 | 0.1313 | 0.1346 |
| H11 | -0.2186 | 0.1233 | -0.0913 |
| O12 | 0.0376 | 0.0851 | -0.1267 |
| H13 | -0.1310 | -0.1483 | 0.0068 |
| C14 | 0.1137 | 0.0398 | 0.0916 |
| H15 | -0.1434 | 0.0035 | 0.0964 |

Bonds of each atom but hydrogen, with their lengths:
C1: C3 0.1539, C6 0.1528, H13 0.1087, H15 0.1088
C3: C1 0.1539, H2 0.1092, O12 0.1432, C14 0.1490
O5: C6 0.1422, O12 0.1452
C6: C1 0.1528, O5 0.1422, H8 0.1088, H11 0.1091
C9: H4 0.1081, H7 0.1080, C14 0.1330
O12: C3 0.1432, O5 0.1452
C14: C3 0.1490, C9 0.1330, H10 0.1084

Double bond: C9=C14

SMILES: C=C[C@H]1CCOO1

Atoms in the order of the SMILES: C9, C14, C3, C1, C6, O5, O12

---

| atom | x (nm) | y (nm) | z (nm) |
| --- | --- | --- | --- |
| C1 | -0.0570 | 0.0254 | 0.1460 |
| O2 | -0.1823 | 0.2196 | 0.1883 |
| H3 | -0.1493 | -0.0324 | 0.1528 |
| C4 | 0.0826 | -0.1788 | 0.1006 |
| H5 | -0.2002 | 0.3089 | 0.1560 |
| H6 | 0.0333 | 0.1692 | -0.1389 |
| H7 | -0.0153 | 0.0302 | 0.2467 |
| O8 | -0.0483 | 0.2265 | 0.0106 |
| C9 | -0.0928 | 0.1653 | 0.1050 |
| H10 | -0.0402 | -0.1357 | -0.3650 |
| H11 | 0.1273 | 0.0211 | 0.0369 |
| O12 | 0.0823 | 0.1211 | -0.2081 |
| O13 | -0.0565 | -0.0542 | -0.3169 |
| H14 | 0.1367 | -0.1700 | 0.1948 |
| H15 | 0.1476 | -0.2250 | 0.0267 |
| O16 | -0.0299 | -0.0565 | -0.0740 |
| O17 | 0.1722 | -0.1168 | -0.2221 |
| H18 | -0.0046 | -0.2424 | 0.1158 |
| C19 | 0.0397 | -0.0425 | 0.0515 |
| P20 | 0.0544 | -0.0329 | -0.2067 |

Bonds of each atom but hydrogen, with their lengths:
C1: H3 0.1091, H7 0.1091, C9 0.1501, C19 0.1513
O2: H5 0.0966, C9 0.1338
C4: H14 0.1090, H15 0.1087, H18 0.1090, C19 0.1511
O8: C9 0.1210
C9: C1 0.1501, O2 0.1338, O8 0.1210
O12: H6 0.0975, P20 0.1565
O13: H10 0.0960, P20 0.1578
O16: C19 0.1442, P20 0.1590
O17: P20 0.1454
C19: C1 0.1513, C4 0.1511, H11 0.1092, O16 0.1442
P20: O12 0.1565, O13 0.1578, O16 0.1590, O17 0.1454

Double bonds: O8=C9, O17=P20

SMILES: C[C@H](CC(=O)O)OP(=O)(O)O

Atoms in the order of the SMILES: C4, C19, C1, C9, O8, O2, O16, P20, O17, O13, O12

---

| atom | x (nm) | y (nm) | z (nm) |
| --- | --- | --- | --- |
| H1 | 0.1255 | -0.3062 | -0.0217 |
| H2 | -0.3195 | 0.1418 | 0.1072 |
| H3 | -0.0723 | 0.0956 | -0.2252 |
| H4 | -0.0579 | -0.0419 | 0.3359 |
| Cl5 | 0.2875 | 0.2155 | -0.2141 |
| H6 | 0.4201 | 0.0291 | -0.2632 |
| H7 | -0.1387 | 0.2416 | 0.3180 |
| H8 | 0.1812 | -0.0606 | -0.2639 |
| C9 | -0.1565 | -0.0602 | -0.1114 |
| C10 | 0.0921 | -0.2078 | -0.0546 |
| C11 | 0.2074 | -0.1128 | -0.0627 |
| C12 | -0.0694 | -0.0448 | 0.0095 |
| H13 | -0.2554 | 0.1115 | 0.3472 |
| H14 | 0.2635 | -0.0962 | 0.0287 |
| H15 | 0.0266 | 0.0747 | 0.2323 |
| H16 | -0.2139 | 0.0059 | -0.3035 |
| C17 | -0.1748 | 0.1455 | 0.2824 |
| C18 | -0.1490 | -0.0059 | 0.1316 |
| C19 | -0.1472 | 0.0175 | -0.2193 |
| H20 | 0.0050 | 0.0335 | -0.0103 |
| O21 | -0.0032 | -0.1669 | 0.0422 |
| H22 | -0.1572 | 0.2037 | 0.0717 |
| C23 | -0.2142 | 0.1342 | 0.1334 |
| C24 | 0.3518 | 0.0506 | -0.1815 |
| C25 | 0.2398 | -0.0465 | -0.1738 |
| H26 | -0.2223 | -0.0837 | 0.1537 |
| C27 | -0.0708 | 0.0336 | 0.2588 |
| H28 | -0.2311 | -0.1390 | -0.1064 |
| H29 | 0.0457 | -0.2180 | -0.1531 |
| H30 | 0.4070 | 0.0563 | -0.0882 |

Bonds of each atom but hydrogen, with their lengths:
Cl5: C24 0.1800
C9: C12 0.1498, C19 0.1333, H28 0.1086
C10: H1 0.1090, C11 0.1496, O21 0.1419, H29 0.1094
C11: C10 0.1496, H14 0.1085, C25 0.1334
C12: C9 0.1498, C18 0.1509, H20 0.1098, O21 0.1427
C17: H7 0.1087, H13 0.1089, C23 0.1545, C27 0.1546
C18: C12 0.1509, C23 0.1545, H26 0.1092, C27 0.1545
C19: H3 0.1084, C9 0.1333, H16 0.1080
O21: C10 0.1419, C12 0.1427
C23: H2 0.1088, C17 0.1545, C18 0.1545, H22 0.1090
C24: Cl5 0.1800, H6 0.1086, C25 0.1484, H30 0.1086
C25: H8 0.1084, C11 0.1334, C24 0.1484
C27: H4 0.1087, H15 0.1090, C17 0.1546, C18 0.1545

Double bonds: C9=C19, C11=C25

SMILES: C=C[C@H](OC/C=C/CCl)C1CCC1

Atoms in the order of the SMILES: C19, C9, C12, O21, C10, C11, C25, C24, Cl5, C18, C23, C17, C27

---

| atom | x (nm) | y (nm) | z (nm) |
| --- | --- | --- | --- |
| O1 | -0.2590 | -0.0961 | -0.1245 |
| C2 | -0.2427 | -0.0052 | -0.0239 |
| H3 | 0.4310 | 0.1479 | 0.1310 |
| O4 | -0.0614 | -0.1276 | 0.0562 |
| H5 | -0.0976 | 0.0675 | 0.1159 |
| S6 | 0.1981 | 0.1826 | 0.0676 |
| H7 | 0.4400 | -0.0696 | -0.0161 |
| O8 | -0.3726 | -0.1553 | 0.1039 |
| H9 | 0.0339 | -0.1294 | 0.0695 |
| C10 | 0.3511 | 0.1057 | 0.0725 |
| C11 | 0.3531 | -0.0068 | -0.0048 |
| H12 | -0.2184 | -0.1786 | -0.0950 |
| H13 | -0.0209 | 0.0092 | -0.1736 |
| H14 | -0.2809 | 0.0914 | -0.0555 |
| C15 | 0.2282 | -0.0307 | -0.0688 |
| C16 | -0.0095 | 0.0666 | -0.0815 |
| C17 | 0.1339 | 0.0642 | -0.0394 |
| N18 | -0.3289 | -0.0423 | 0.0971 |
| C19 | -0.0992 | 0.0052 | 0.0261 |
| H20 | -0.0428 | 0.1687 | -0.1012 |
| O21 | -0.3444 | 0.0466 | 0.1796 |
| H22 | 0.2089 | -0.1136 | -0.1354 |

Bonds of each atom but hydrogen, with their lengths:
O1: C2 0.1366, H12 0.0966
C2: O1 0.1366, H14 0.1086, N18 0.1531, C19 0.1523
O4: H9 0.0962, C19 0.1413
S6: C10 0.1713, C17 0.1720
O8: N18 0.1213
C10: H3 0.1076, S6 0.1713, C11 0.1365
C11: H7 0.1078, C10 0.1365, C15 0.1424
C15: C11 0.1424, C17 0.1370, H22 0.1081
C16: H13 0.1091, C17 0.1495, C19 0.1530, H20 0.1092
C17: S6 0.1720, C15 0.1370, C16 0.1495
N18: C2 0.1531, O8 0.1213, O21 0.1223
C19: C2 0.1523, O4 0.1413, H5 0.1093, C16 0.1530
O21: N18 0.1223

Double bond: O8=N18
Aromatic bonds: S6:C10, S6:C17, C10:C11, C11:C15, C15:C17

SMILES: O=[N+]([O-])[C@H](O)[C@@H](O)Cc1cccs1

Atoms in the order of the SMILES: O8, N18, O21, C2, O1, C19, O4, C16, C17, C15, C11, C10, S6

---

| atom | x (nm) | y (nm) | z (nm) |
| --- | --- | --- | --- |
| H1 | -0.3986 | 0.2651 | -0.1176 |
| H2 | 0.2846 | -0.1012 | -0.0791 |
| C3 | 0.2685 | -0.1673 | 0.2932 |
| C4 | -0.2043 | 0.0668 | -0.1004 |
| H5 | 0.4777 | -0.1846 | 0.0470 |
| H6 | 0.2678 | -0.1887 | 0.3993 |
| H7 | -0.4654 | 0.2115 | -0.2816 |
| H8 | 0.1309 | 0.0417 | -0.1409 |
| C9 | 0.3846 | -0.1646 | 0.0984 |
| H10 | -0.0562 | 0.1501 | -0.2181 |
| C11 | -0.2164 | 0.1582 | 0.0154 |
| C12 | 0.2757 | -0.1162 | 0.0275 |
| C13 | 0.1542 | -0.1183 | 0.2315 |
| C14 | -0.3073 | 0.0967 | -0.2060 |
| C15 | 0.0375 | 0.0249 | -0.0890 |
| H16 | 0.0647 | -0.1009 | 0.2898 |
| N17 | 0.3835 | -0.1905 | 0.2296 |
| N18 | -0.2247 | 0.2315 | 0.1046 |
| C19 | 0.0360 | -0.0373 | 0.0300 |
| C20 | -0.3949 | 0.1967 | -0.2012 |
| C21 | 0.1558 | -0.0903 | 0.0948 |
| H22 | -0.3043 | 0.0288 | -0.2902 |
| N23 | -0.0728 | 0.0695 | -0.1600 |
| H24 | -0.0562 | -0.0469 | 0.0859 |
| H25 | -0.2206 | -0.0347 | -0.0628 |

Bonds of each atom but hydrogen, with their lengths:
C3: H6 0.1082, C13 0.1388, N17 0.1334
C4: C11 0.1480, C14 0.1505, N23 0.1444, H25 0.1095
C9: H5 0.1082, C12 0.1387, N17 0.1337
C11: C4 0.1480, N18 0.1158
C12: H2 0.1080, C9 0.1387, C21 0.1399
C13: C3 0.1388, H16 0.1082, C21 0.1395
C14: C4 0.1505, C20 0.1330, H22 0.1082
C15: H8 0.1082, C19 0.1343, N23 0.1386
N17: C3 0.1334, C9 0.1337
N18: C11 0.1158
C19: C15 0.1343, C21 0.1462, H24 0.1082
C20: H1 0.1081, H7 0.1080, C14 0.1330
C21: C12 0.1399, C13 0.1395, C19 0.1462
N23: C4 0.1444, H10 0.1007, C15 0.1386

Double bonds: C14=C20, C15=C19
Triple bond: C11#N18
Aromatic bonds: C3:C13, C3:N17, C9:C12, C9:N17, C12:C21, C13:C21

SMILES: C=C[C@H](C#N)N/C=C/c1ccncc1

Atoms in the order of the SMILES: C20, C14, C4, C11, N18, N23, C15, C19, C21, C13, C3, N17, C9, C12

---

| atom | x (nm) | y (nm) | z (nm) |
| --- | --- | --- | --- |
| C1 | 0.0617 | -0.2698 | -0.0082 |
| H2 | -0.0855 | -0.2305 | -0.3465 |
| S3 | -0.0135 | -0.3446 | -0.1536 |
| C4 | 0.0054 | 0.1342 | 0.1633 |
| H5 | 0.0464 | -0.1405 | -0.2679 |
| H6 | -0.0076 | -0.2019 | 0.0413 |
| C7 | 0.1104 | 0.1968 | 0.2510 |
| S8 | -0.1647 | -0.0835 | -0.1776 |
| H9 | 0.0699 | 0.2077 | 0.3512 |
| O10 | -0.0387 | 0.0225 | 0.1831 |
| H11 | 0.1529 | -0.2169 | -0.0348 |
| C12 | -0.1268 | 0.1485 | -0.0365 |
| N13 | -0.0414 | 0.2113 | 0.0606 |
| H14 | 0.1953 | 0.1292 | 0.2563 |
| C15 | -0.0449 | -0.1973 | -0.2514 |
| H16 | 0.0153 | 0.2886 | 0.0307 |
| O17 | 0.0656 | 0.0368 | -0.1270 |
| H18 | -0.2139 | 0.1059 | 0.0130 |
| H19 | 0.0853 | -0.3518 | 0.0592 |
| H20 | 0.1435 | 0.2941 | 0.2149 |
| H21 | -0.1607 | 0.2229 | -0.1084 |
| C22 | -0.0540 | 0.0380 | -0.1127 |

Bonds of each atom but hydrogen, with their lengths:
C1: S3 0.1800, H6 0.1089, H11 0.1087, H19 0.1087
S3: C1 0.1800, C15 0.1796
C4: C7 0.1504, O10 0.1217, N13 0.1367
C7: C4 0.1504, H9 0.1086, H14 0.1087, H20 0.1089
S8: C15 0.1810, C22 0.1767
O10: C4 0.1217
C12: N13 0.1438, H18 0.1089, H21 0.1089, C22 0.1527
N13: C4 0.1367, C12 0.1438, H16 0.1004
C15: H2 0.1086, S3 0.1796, H5 0.1088, S8 0.1810
O17: C22 0.1205
C22: S8 0.1767, C12 0.1527, O17 0.1205

Double bonds: C4=O10, O17=C22

SMILES: CSCSC(=O)CNC(C)=O

Atoms in the order of the SMILES: C1, S3, C15, S8, C22, O17, C12, N13, C4, C7, O10

---

| atom | x (nm) | y (nm) | z (nm) |
| --- | --- | --- | --- |
| O1 | -0.0148 | 0.2229 | 0.1192 |
| O2 | -0.2139 | 0.1440 | 0.0535 |
| C3 | -0.0231 | -0.0050 | 0.0518 |
| H4 | 0.1117 | 0.0996 | -0.0789 |
| C5 | -0.0969 | 0.1256 | 0.0746 |
| H6 | -0.1874 | -0.1003 | -0.0167 |
| H7 | -0.0160 | 0.0113 | -0.1612 |
| C8 | 0.1501 | -0.1117 | -0.0989 |
| H9 | -0.0686 | 0.3027 | 0.1270 |
| N10 | -0.1116 | -0.1198 | 0.0476 |
| H11 | 0.2014 | -0.1044 | -0.1946 |
| H12 | 0.0951 | -0.2055 | -0.0959 |
| H13 | 0.2256 | -0.1140 | -0.0204 |
| C14 | 0.0559 | 0.0060 | -0.0790 |
| H15 | -0.1549 | -0.1340 | 0.1379 |
| H16 | 0.0476 | -0.0177 | 0.1340 |

Bonds of each atom but hydrogen, with their lengths:
O1: C5 0.1349, H9 0.0966
O2: C5 0.1203
C3: C5 0.1517, N10 0.1450, C14 0.1532, H16 0.1092
C5: O1 0.1349, O2 0.1203, C3 0.1517
C8: H11 0.1088, H12 0.1088, H13 0.1089, C14 0.1521
N10: C3 0.1450, H6 0.1013, H15 0.1011
C14: C3 0.1532, H4 0.1090, H7 0.1093, C8 0.1521

Double bond: O2=C5

SMILES: CC[C@H](N)C(=O)O

Atoms in the order of the SMILES: C8, C14, C3, N10, C5, O2, O1